Computed bond strengths (isolated molecules, 298.15 K, from a machine-learned potential, ±1.9 kJ/mol)

Nc1ccc(C2CC2)cc1 ((4-aminophenyl)cyclopropane)

bond: radicals formed | bond dissociation enthalpy (kJ/mol)
- N-H: [NH]c1ccc(C2CC2)cc1 + [H] (hydrogen atom) | 372
- C-H: Nc1ccc([C]2CC2)cc1 + [H] (hydrogen atom) | 405
- C-N: [NH2] (amino radical) + [c]1ccc(C2CC2)cc1 | 434
- C-H: Nc1ccc(C2[CH]C2)cc1 + [H] (hydrogen atom) | 451
- C-H: Nc1c[c]c(C2CC2)cc1 + [H] (hydrogen atom) | 471
- C-C: Nc1cc[c]cc1 + [CH]1CC1 | 472
- C-H: Nc1[c]cc(C2CC2)cc1 + [H] (hydrogen atom) | 473

O=C(O)C1CC1 (carboxycyclopropane)

- C-C: O=[C]O + [CH]1CC1 | 436
- C-H: O=C(O)[C]1CC1 + [H] (hydrogen atom) | 455
- C-O: O=[C]C1CC1 + [OH] (hydroxyl radical) | 459
- C-H: O=C(O)C1[CH]C1 + [H] (hydrogen atom) | 459
- O-H: [O]C(=O)C1CC1 + [H] (hydrogen atom) | 459

O=C(O)C1CC1F

- C-C: O=[C]O + FC1[CH]C1 | 431
- C-H: O=C(O)C1C[C]1F + [H] (hydrogen atom) | 458
- C-H: O=C(O)[C]1CC1F + [H] (hydrogen atom) | 459
- O-H: [O]C(=O)C1CC1F + [H] (hydrogen atom) | 463
- C-H: O=C(O)C1[CH]C1F + [H] (hydrogen atom) | 465
- C-O: O=[C]C1CC1F + [OH] (hydroxyl radical) | 468
- C-F: O=C(O)C1[CH]C1 + [F] (fluorine atom) | 500

O=C(O)CC1CC1 (carboxymethylcyclopropane)

- C-C: O=[C]O + [CH2]C1CC1 | 376
- C-H: O=C(O)[CH]C1CC1 + [H] (hydrogen atom) | 377
- C-C: [CH2]C(=O)O + [CH]1CC1 | 396
- C-H: O=C(O)C[C]1CC1 + [H] (hydrogen atom) | 447
- C-H: O=C(O)CC1[CH]C1 + [H] (hydrogen atom) | 456
- C-O: O=[C]CC1CC1 + [OH] (hydroxyl radical) | 457
- O-H: [O]C(=O)CC1CC1 + [H] (hydrogen atom) | 458

O=C(O)CC1CC1C(=O)O

- C-C: O=[C]O + [CH2]C1CC1C(=O)O | 374
- C-H: O=C(O)[CH]C1CC1C(=O)O + [H] (hydrogen atom) | 380
- C-C: [CH2]C(=O)O + O=C(O)C1[CH]C1 | 399
- C-C: O=C(O)CC1[CH]C1 + O=[C]O | 436
- C-H: O=C(O)C[C]1CC1C(=O)O + [H] (hydrogen atom) | 445
- C-H: O=C(O)CC1C[C]1C(=O)O + [H] (hydrogen atom) | 450
- C-H: O=C(O)CC1[CH]C1C(=O)O + [H] (hydrogen atom) | 458
- C-O: O=[C]CC1CC1C(=O)O + [OH] (hydroxyl radical) | 458
- O-H: [O]C(=O)CC1CC1C(=O)O + [H] (hydrogen atom) | 459
- C-O: O=[C]C1CC1CC(=O)O + [OH] (hydroxyl radical) | 460
- O-H: [O]C(=O)C1CC1CC(=O)O + [H] (hydrogen atom) | 461

O=C(O)CC1CC1CCO

- C-C: [CH2]C1CC1CC(=O)O + [CH2]O | 369
- C-H: O=C(O)[CH]C1CC1CCO + [H] (hydrogen atom) | 384
- C-C: O=[C]O + [CH2]C1CC1CCO | 390
- C-H: O=C(O)CC1CC1C[CH]O + [H] (hydrogen atom) | 396
- C-O: [CH2]CC1CC1CC(=O)O + [OH] (hydroxyl radical) | 411
- C-C: [CH2]C(=O)O + OCCC1[CH]C1 | 413
- C-H: O=C(O)CC1CC1[CH]CO + [H] (hydrogen atom) | 414
- C-C: O=C(O)CC1[CH]C1 + [CH2]CO | 432
- C-H: O=C(O)CC1C[C]1CCO + [H] (hydrogen atom) | 444
- O-H: [O]CCC1CC1CC(=O)O + [H] (hydrogen atom) | 450
- C-H: O=C(O)C[C]1CC1CCO + [H] (hydrogen atom) | 451
- C-H: O=C(O)CC1[CH]C1CCO + [H] (hydrogen atom) | 457
- C-O: O=[C]CC1CC1CCO + [OH] (hydroxyl radical) | 464
- O-H: [O]C(=O)CC1CC1CCO + [H] (hydrogen atom) | 466

O=C(O)CC1CC1S

- S-H: O=C(O)CC1CC1[S] + [H] (hydrogen atom) | 350
- C-S: O=C(O)CC1[CH]C1 + [SH] (sulfanyl radical) | 352
- C-C: O=[C]O + [CH2]C1CC1S | 376
- C-H: O=C(O)[CH]C1CC1S + [H] (hydrogen atom) | 379
- C-C: [CH2]C(=O)O + SC1[CH]C1 | 397
- C-H: O=C(O)CC1C[C]1S + [H] (hydrogen atom) | 421
- C-H: O=C(O)C[C]1CC1S + [H] (hydrogen atom) | 442
- C-H: O=C(O)CC1[CH]C1S + [H] (hydrogen atom) | 453
- C-O: O=[C]CC1CC1S + [OH] (hydroxyl radical) | 457
- O-H: [O]C(=O)CC1CC1S + [H] (hydrogen atom) | 457

O=C(O)CC1CC1[SiH3]

- C-C: O=[C]O + [CH2]C1CC1[SiH3] | 375
- C-H: O=C(O)[CH]C1CC1[SiH3] + [H] (hydrogen atom) | 378
- Si-H: O=C(O)CC1CC1[SiH2] + [H] (hydrogen atom) | 386
- C-C: [CH2]C(=O)O + [SiH3]C1[CH]C1 | 394
- C-Si: O=C(O)CC1[CH]C1 + [SiH3] | 400
- C-H: O=C(O)CC1C[C]1[SiH3] + [H] (hydrogen atom) | 429
- C-H: O=C(O)C[C]1CC1[SiH3] + [H] (hydrogen atom) | 443
- C-H: O=C(O)CC1[CH]C1[SiH3] + [H] (hydrogen atom) | 452
- C-O: O=[C]CC1CC1[SiH3] + [OH] (hydroxyl radical) | 458
- O-H: [O]C(=O)CC1CC1[SiH3] + [H] (hydrogen atom) | 459